**Torsional energies, calculated (isolated molecules, the rest relaxed at each angle, atoms numbered as in the SMILES, hydrogens last, ±0.4 kJ/mol)**

**C[S@@](=O)C1=CC1**

C1-S2-C4-C5 angle (degrees)  torsional energy (kJ/mol)
-150                         2
-120                         0
-90                          5
-60                          14
-30                          11
0                            7
30                           5
60                           7
90                           6
120                          4
150                          4
180                          8

**C=C=C[N+](=O)[O-]**

C2-C3-N4-O5 angle (degrees)  torsional energy (kJ/mol)
-150                         4
-120                         14
-90                          21
-60                          14
-30                          4
0                            0
30                           4
60                           14
90                           21
120                          14
150                          4
180                          0

**Cc1ccnc(O)n1**

N5-C6-O7-H14 angle (degrees)  torsional energy (kJ/mol)
-150                          10
-120                          29
-90                           38
-60                           28
-30                           9
0                             0
30                            9
60                            28
90                            38
120                           29
150                           10
180                           1